# Bonds broken and formed (calculated, gas phase, 298.15 K, bond dissociation enthalpies in kJ/mol, ±3 kJ/mol)

O=[N+]([O-])c1nc2ccc(C(F)(F)F)cc2[nH]1 + S (hydrogen sulfide) -> O=[N+]([O-])c1nc2ccc(S)cc2[nH]1 + FC(F)F (fluoroform): ΔH 28.5 kJ/mol
  broken: C-C in O=[N+]([O-])c1nc2ccc(C(F)(F)F)cc2[nH]1 461.2, S-H in S (hydrogen sulfide) 380.5
  formed: C-S in O=[N+]([O-])c1nc2ccc(S)cc2[nH]1 367.1, C-H in FC(F)F (fluoroform) 446.1